Computed geometry (gas phase, Å, at the energy minimum)

CC(=O)C(=O)Cc1ccc(C)cc1, C11H12O2:

25
CC(=O)C(=O)Cc1ccc(C)cc1 C11H12O2
C 0.16 -2.29 -0.38
C -0.74 -0.31 0.67
C -0.00 -1.49 0.74
H 2.24 3.51 1.97
H -1.85 0.98 -0.63
C 0.51 2.61 1.10
H 0.45 -1.78 1.68
C -0.26 -2.82 -2.81
C 0.38 1.39 2.03
C -1.13 -0.75 -1.67
C -0.41 -1.94 -1.60
H -1.08 -3.54 -2.86
H -0.27 -2.24 -3.73
H 2.57 2.47 0.61
C -0.88 0.57 1.89
H -1.58 -0.45 -2.61
C 1.87 3.22 0.99
H 1.84 4.07 0.32
H 0.73 -3.21 -0.31
O -0.48 3.04 0.54
O 1.28 1.13 2.80
H -1.73 1.23 1.78
C -1.30 0.05 -0.55
H -0.98 -0.03 2.79
H 0.67 -3.39 -2.77

Rotational constants (GHz): 1.564, 0.449, 0.415

O=CC[C@@H](Cc1ccc(F)cc1)[N+](=O)[O-], C10H10FNO3:

25
O=CC[C@@H](Cc1ccc(F)cc1)[N+](=O)[O-] C10H10FNO3
N -2.10 -0.26 1.30
H 3.23 -0.69 -1.70
H -0.58 1.91 -0.80
C -0.06 -0.15 -0.97
H -1.95 1.80 1.17
H -1.56 -1.69 -0.99
F 2.54 -3.16 -2.03
C -0.51 -1.46 -1.14
C -1.00 0.94 -0.54
O -1.61 -1.10 2.03
H -1.96 0.84 -1.05
C 2.18 -0.89 -1.53
C -0.05 1.03 1.84
H 0.66 0.24 1.58
C 0.66 2.35 1.76
H -0.31 0.86 2.89
C 1.30 0.11 -1.17
H 0.02 -3.50 -1.63
C 1.69 -2.18 -1.68
O -3.20 -0.33 0.79
H 1.58 2.42 2.36
C -1.28 0.97 0.96
C 0.36 -2.48 -1.49
H 1.66 1.13 -1.06
O 0.28 3.29 1.11

Rotational constants (GHz): 0.888, 0.407, 0.321

CC/N=C/CC(C)=O, C6H11NO:

19
CC/N=C/CC(C)=O C6H11NO
C -1.45 -1.17 -0.49
H -0.05 -1.48 1.19
C 2.62 0.86 0.43
C -2.30 -0.05 0.09
N 0.90 -0.63 -0.43
H 2.04 -1.03 1.31
H -1.33 -1.05 -1.57
H 3.58 0.91 0.94
H -2.63 2.06 0.02
H 2.73 1.30 -0.56
O -2.99 -0.23 1.07
C -0.11 -1.12 0.16
H -1.95 -2.12 -0.27
H 1.90 1.46 0.99
C -2.18 1.28 -0.59
H 2.89 -1.16 -0.24
H -1.13 1.50 -0.79
H -2.69 1.24 -1.55
C 2.15 -0.58 0.31

Rotational constants (GHz): 3.826, 0.975, 0.891